**Geometry and vibrations of O=C(/C=C\CF)CB(O)O, C5H8BFO3, computed (gas phase, Å, at the energy minimum)**

18
O=C(/C=C\CF)CB(O)O
C -2.3313 1.2027 1.2467
H -2.0291 1.8886 0.4579
C 0.1503 -0.2110 0.2409
H 0.9710 -1.9449 -0.7467
O 0.2957 0.9595 0.5814
O 2.3826 1.1561 -1.1855
B 2.2520 -0.1881 -1.2734
F -3.6482 1.4812 1.5883
C -1.1653 -0.8644 0.3614
O 2.9638 -0.8873 -2.1978
H 1.9190 -1.2804 0.5646
H -1.2415 -1.9028 0.0719
H 3.5321 -0.3095 -2.7121
C 1.3017 -1.0096 -0.3004
C -2.2532 -0.2213 0.8078
H -3.1919 -0.7580 0.8713
H -1.7058 1.3910 2.1174
H 1.7981 1.4981 -0.4936

Vibrational wavenumbers, cm⁻¹: 20, 39, 77, 116, 158, 227, 287, 334, 342, 360, 428, 462, 551, 601, 616, 696, 775, 783, 809, 884, 901, 977, 1035, 1049, 1056, 1067, 1099, 1118, 1144, 1228, 1258, 1292, 1368, 1384, 1438, 1452, 1465, 1479, 1655, 1713, 3023, 3075, 3119, 3125, 3174, 3199, 3692, 3852
Zero-point energy: 3.720 eV
Entropy at 298.15 K (vibrations below 60 cm^-1 counted as 60): 425.8 J/(mol K)
Rotational constants (GHz): 3.785, 0.512, 0.468